Proton affinities (computed, gas phase, 298.15 K, from a machine-learned potential, ±2 kJ/mol)

N#CCc1cnn[nH]1:

| ion formed | atom | proton affinity (kJ/mol) |
| --- | --- | --- |
| N#CCc1c[nH+]n[nH]1 | N | 882 |
| N#CCc1cn[nH+][nH]1 | N | 836 |
| [NH+]#CCc1cnn[nH]1 | N | 749 |

COc1ccc(CCC=O)cc1:

| ion formed | atom | proton affinity (kJ/mol) |
| --- | --- | --- |
| COc1ccc(CCC=[OH+])cc1 | O | 839 |
| C[OH+]c1ccc(CCC=O)cc1 | O | 798 |

CN(C)c1cccc(S(=O)(=O)NCC(N)=O)c1:

| ion formed | atom | proton affinity (kJ/mol) |
| --- | --- | --- |
| C[NH+](C)c1cccc(S(=O)(=O)NCC(N)=O)c1 | N | 941 |
| CN(C)c1cccc(S(=O)(=O)NCC(N)=[OH+])c1 | O | 919 |